Bond lengths and angles, calculated (isolated molecules, atoms numbered as in the SMILES, hydrogens last):

**CCOc1ccc2ccc([C@@H](C)c3ccc(C#N)nc3)cc2c1**

bond,length (Å)
C1-C2,1.508
C2-O3,1.421
O3-C4,1.356
C4:C5,1.418
C5:C6,1.365
C6:C7,1.418
C7:C8,1.415
C8:C9,1.369
C9:C10,1.418
C10-C11,1.516
C11-C12,1.527
C11-C13,1.513
C13:C14,1.389
C14:C15,1.389
C15:C16,1.390
C16-C17,1.443
C17#N18,1.157
C16:N19,1.339
N19:C20,1.329
C10:C21,1.373
C21:C22,1.419
C22:C23,1.419
C23:C4,1.374
C22:C7,1.414
C20:C13,1.399

angle,value (degrees)
C1-C2-O3,107.4
C2-O3-C4,117.2
O3-C4-C5,114.5
O3-C4-C23,125.1
C5-C4-C23,120.4
C4-C5-C6,120.3
C5-C6-C7,120.9
C6-C7-C8,122.3
C6-C7-C22,118.7
C8-C7-C22,119.0
C7-C8-C9,120.7
C8-C9-C10,120.9
C9-C10-C11,117.8
C9-C10-C21,119.0

**CCOc1ccc2nc(OB(O)O)c(CN)cc2c1C(C)C**

bond,length (Å)
C1-C2,1.514
C2-O3,1.424
O3-C4,1.366
C4:C5,1.409
C5:C6,1.371
C6:C7,1.403
C7:N8,1.370
N8:C9,1.301
C9-O10,1.352
O10-B11,1.397
B11-O12,1.349
B11-O13,1.359
C9:C14,1.426
C14-C15,1.506
C15-N16,1.460
C14:C17,1.365
C17:C18,1.427
C18:C19,1.425
C19-C20,1.517
C20-C21,1.530
C20-C22,1.531
C19:C4,1.391
C18:C7,1.418

angle,value (degrees)
C1-C2-O3,112.4
C2-O3-C4,119.3
O3-C4-C5,121.8
O3-C4-C19,116.7
C5-C4-C19,121.4
C4-C5-C6,120.6
C5-C6-C7,120.1
C6-C7-N8,117.6
C6-C7-C18,119.6
N8-C7-C18,122.8
C7-N8-C9,118.8
N8-C9-O10,120.5
N8-C9-C14,124.1
O10-C9-C14,115.4

**CCOc1ccc2nccnc2c1**

bond,length (Å)
C1-C2,1.507
C2-O3,1.424
O3-C4,1.353
C4:C5,1.422
C5:C6,1.364
C6:C7,1.418
C7:N8,1.357
N8:C9,1.314
C9:C10,1.413
C10:N11,1.314
N11:C12,1.361
C12:C13,1.416
C13:C4,1.373
C12:C7,1.415

angle,value (degrees)
C1-C2-O3,107.4
C2-O3-C4,117.0
O3-C4-C5,114.3
O3-C4-C13,125.0
C5-C4-C13,120.7
C4-C5-C6,120.6
C5-C6-C7,120.2
C6-C7-N8,119.3
C6-C7-C12,119.0
N8-C7-C12,121.7
C7-N8-C9,116.0
N8-C9-C10,122.4
C9-C10-N11,122.9
C10-N11-C12,115.9

**CCOc1ccc2ncn(C(F)(F)F)c2n1**

bond,length (Å)
C1-C2,1.507
C2-O3,1.434
O3-C4,1.341
C4:C5,1.416
C5:C6,1.377
C6:C7,1.398
C7:N8,1.388
N8:C9,1.298
C9:N10,1.389
N10-C11,1.413
C11-F12,1.327
C11-F13,1.329
C11-F14,1.327
N10:C15,1.386
C15:N16,1.330
N16:C4,1.323
C15:C7,1.391

angle,value (degrees)
C1-C2-O3,106.7
C2-O3-C4,116.8
O3-C4-C5,115.7
O3-C4-N16,119.5
C5-C4-N16,124.8
C4-C5-C6,119.9
C5-C6-C7,116.8
C6-C7-N8,131.9
C6-C7-C15,117.2
N8-C7-C15,110.8
C7-N8-C9,104.9
N8-C9-N10,113.2
C9-N10-C11,127.5
C9-N10-C15,106.1

**CCOc1ccc2ncnnc2c1**

bond,length (Å)
C1-C2,1.507
C2-O3,1.425
O3-C4,1.350
C4:C5,1.427
C5:C6,1.362
C6:C7,1.419
C7:N8,1.348
N8:C9,1.315
C9:N10,1.357
N10:N11,1.304
N11:C12,1.358
C12:C13,1.417
C13:C4,1.371
C12:C7,1.411

angle,value (degrees)
C1-C2-O3,107.4
C2-O3-C4,117.0
O3-C4-C5,114.0
O3-C4-C13,125.3
C5-C4-C13,120.7
C4-C5-C6,121.2
C5-C6-C7,119.5
C6-C7-N8,120.9
C6-C7-C12,119.1
N8-C7-C12,120.1
C7-N8-C9,114.7
N8-C9-N10,127.3
C9-N10-N11,118.6
N10-N11-C12,118.6

**CCOc1ccc2noc(C(=O)OB(O)O)c2c1B(O)O**

bond,length (Å)
C1-C2,1.512
C2-O3,1.434
O3-C4,1.369
C4:C5,1.439
C5:C6,1.358
C6:C7,1.424
C7:N8,1.324
N8:O9,1.370
O9:C10,1.346
C10-C11,1.462
C11=O12,1.208
C11-O13,1.344
O13-B14,1.408
B14-O15,1.356
B14-O16,1.346
C10:C17,1.379
C17:C18,1.429
C18-B19,1.581
B19-O20,1.364
B19-O21,1.355
C18:C4,1.369
C17:C7,1.430

angle,value (degrees)
C1-C2-O3,112.0
C2-O3-C4,116.1
O3-C4-C5,118.9
O3-C4-C18,117.2
C5-C4-C18,123.9
C4-C5-C6,121.5
C5-C6-C7,116.9
C6-C7-N8,126.4
C6-C7-C17,121.3
N8-C7-C17,112.3
C7-N8-O9,105.4
N8-O9-C10,110.2
O9-C10-C11,115.6
O9-C10-C17,109.9